## Computed enthalpies of homolysis of COC(=S)COc1ccccc1 (gas phase, 298.15 K, ±0.5 kcal/mol)

bond: radicals formed | enthalpy of homolysis (kcal/mol)
- C-H: COC(=S)COc1cc[c]cc1 + hydrogen atom, [H] | 113.7
- C-H: COC(=S)COc1[c]cccc1 + hydrogen atom, [H] | 112.7
- C-H: COC(=S)COc1c[c]ccc1 + hydrogen atom, [H] | 112.5
- C-O: COC(=S)C[O] + phenyl radical, [c]1ccccc1 | 102.2
- C-H: [CH2]OC(=S)COc1ccccc1 + hydrogen atom, [H] | 99.7
- C-O: methoxy radical, C[O] + S=[C]COc1ccccc1 | 95.7
- C-C: CO[C]=S + [CH2]Oc1ccccc1 | 85.6
- C-H: COC(=S)[CH]Oc1ccccc1 + hydrogen atom, [H] | 82.6
- C-O: methyl radical, [CH3] + [O]C(=S)COc1ccccc1 | 62.7
- C-O: [CH2]C(=S)OC + phenoxy radical, [O]c1ccccc1 | 54.1